## Reaction enthalpies from bond strengths (computed, gas phase, 298.15 K, bond dissociation enthalpies in kJ/mol, from a machine-learned potential, ±1.9 kJ/mol)

CCCC(=O)CF + O → CCCC(=O)C(O)F + [H][H]: ΔH 42.5 kJ/mol
  broken: C-H in CCCC(=O)CF 381.4, O-H in O 496.4
  formed: C-O in CCCC(=O)C(O)F 399.9, H-H in [H][H] 435.4

CCCC#CCO + F → CCCF + C#CCO: ΔH 61.8 kJ/mol
  broken: C-C in CCCC#CCO 523.1, F-H in F 570.3
  formed: C-F in CCCF 474.0, C-H in C#CCO 557.6